Proton affinities, calculated (isolated molecules, 298.15 K, ±2 kJ/mol)

C=CN(C)CCl:

ion formed: atom | proton affinity (kJ/mol)
- C=C[NH+](C)CCl: N | 866.9

C=CCOCOCOC(C)=O:

- C=CC[OH+]COCOC(C)=O: O | 879.8
- C=CCOCOCOC(C)=[OH+]: O | 876.7
- C=CCOC[OH+]COC(C)=O: O | 833.9
- C=CCOCOC[OH+]C(C)=O: O | 814.3

Oc1nscc1C(F)(F)F:

- Oc1[nH+]scc1C(F)(F)F: N | 843.4
- [OH2+]c1nscc1C(F)(F)F: O | 692.2

CCOC(=O)C[N+](=O)[O-]:

- CCOC(=[OH+])C[N+](=O)[O-]: O | 813.1

O=CCC[SiH3]:

- [OH+]=CCC[SiH3]: O | 786.0

NN1CCOC(Br)C1:

- N[NH+]1CCOC(Br)C1: N | 914.6
- [NH3+]N1CCOC(Br)C1: N | 888.7